Computed heats of reaction (isolated molecules, 298.15 K, ±4 kJ/mol)

reaction: type, heat of reaction (kJ/mol)
CCc1cccc(CCOC(C)=O)c1 + O[N+](=O)[O-] (nitric acid) → CCc1cc(CCOC(C)=O)cc([N+](=O)[O-])c1 + O (water): nitration of the aromatic ring with nitric acid, -130
CCc1cccc(CCOC(C)=O)c1 + C (methane) → CCOC(C)=O (ethyl acetate) + CCc1cccc(C)c1: exchange of groups with methane, 12
CCc1cccc(CCOC(C)=O)c1 + ClCl (chlorine) → CC(=O)OCCc1cccc(CCCl)c1 + Cl (hydrogen chloride): chlorination of a saturated carbon, -124
CCc1cccc(CCOC(C)=O)c1 + O[N+](=O)[O-] (nitric acid) → CCc1cccc(CCOC(C)=O)c1[N+](=O)[O-] + O (water): nitration of the aromatic ring with nitric acid, -118
CCc1cccc(CCSC)c1 + O[N+](=O)[O-] (nitric acid) → CCc1ccc([N+](=O)[O-])c(CCSC)c1 + O (water): nitration of the aromatic ring with nitric acid, -123
CCc1cccc(CCSC)c1 + O[N+](=O)[O-] (nitric acid) → CCc1cccc(CCSC)c1[N+](=O)[O-] + O (water): nitration of the aromatic ring with nitric acid, -119
CCc1cccc(CCSC)c1 + ClCl (chlorine) → CSCCc1cccc(C(C)Cl)c1 + Cl (hydrogen chloride): chlorination of a saturated carbon, -127
CCc1cccc(CCSC)c1 + ClCl (chlorine) → CCc1cc(CCSC)ccc1Cl + Cl (hydrogen chloride): chlorination of the aromatic ring, -127
CCc1cccc(CCc2ccccc2)c1 + ClCl (chlorine) → CCc1cccc(CC(Cl)c2ccccc2)c1 + Cl (hydrogen chloride): chlorination of a saturated carbon, -124
CCc1cccc(CCc2ccccc2)c1 + O[N+](=O)[O-] (nitric acid) → CCc1cc(CCc2ccccc2)cc([N+](=O)[O-])c1 + O (water): nitration of the aromatic ring with nitric acid, -130
CCc1cccc(CCc2ccccc2)c1 + ClCl (chlorine) → CCc1cc(Cl)cc(CCc2ccccc2)c1 + Cl (hydrogen chloride): chlorination of the aromatic ring, -126
CCc1cccc(CCc2ccccc2)c1 + ClCl (chlorine) → CCc1cccc(CCc2cccc(Cl)c2)c1 + Cl (hydrogen chloride): chlorination of the aromatic ring, -127